Relaxed molecules, computed positions (Å). Atoms in the order of the SMILES, hydrogens last

## CC/C=C(\NC(C)=O)C1CC1

{"atoms": ["C", "C", "C", "C", "N", "C", "C", "O", "C", "C", "C", "H", "H", "H", "H", "H", "H", "H", "H", "H", "H", "H", "H", "H", "H", "H"],
 "positions": [[2.975, -1.514, 0.082], [2.105, -0.264, 0.144], [0.773, -0.553, 0.753], [-0.406, -0.057, 0.365], [-0.516, 0.92, -0.657], [0.115, 2.14, -0.645], [-0.326, 3.084, -1.74], [0.955, 2.452, 0.173], [-1.715, -0.458, 0.932], [-2.578, -1.43, 0.157], [-1.943, -1.84, 1.457], [2.511, -2.285, -0.532], [3.13, -1.93, 1.078], [3.953, -1.289, -0.339], [2.604, 0.516, 0.723], [1.967, 0.151, -0.855], [0.755, -1.241, 1.591], [-1.324, 0.842, -1.252], [-0.951, 3.858, -1.297], [-0.882, 2.589, -2.534], [0.553, 3.564, -2.157], [-2.255, 0.339, 1.429], [-2.156, -1.85, -0.744], [-3.643, -1.264, 0.138], [-2.581, -1.946, 2.321], [-1.121, -2.536, 1.407]]}

Bonds of each atom but hydrogen, with their lengths:
C1: C2 1.524, H12 1.089, H13 1.090, H14 1.088
C2: C1 1.524, C3 1.493, H15 1.092, H16 1.091
C3: C2 1.493, C4 1.337, H17 1.084
C4: C3 1.337, N5 1.418, C9 1.482
N5: C4 1.418, C6 1.374, H18 1.006
C6: N5 1.374, C7 1.512, O8 1.213
C7: C6 1.512, H19 1.089, H20 1.088, H21 1.085
O8: C6 1.213
C9: C4 1.482, C10 1.513, C11 1.496, H22 1.083
C10: C9 1.513, C11 1.504, H23 1.080, H24 1.078
C11: C9 1.496, C10 1.504, H25 1.079, H26 1.078

Double bonds: C3=C4, C6=O8

C3=C4 Z: C2 and N5 on the same side

## Fc1ccc([C@@H]2N[C@H]2C2CCC2)cc1

{"atoms": ["F", "C", "C", "C", "C", "C", "N", "C", "C", "C", "C", "C", "C", "C", "H", "H", "H", "H", "H", "H", "H", "H", "H", "H", "H", "H", "H", "H"],
 "positions": [[-2.228, 1.86, 4.88], [-1.891, 1.236, 3.737], [-2.577, 1.549, 2.579], [-2.221, 0.896, 1.403], [-1.198, -0.049, 1.39], [-0.812, -0.701, 0.114], [0.053, -1.89, 0.199], [0.581, -0.658, -0.399], [0.853, -0.578, -1.863], [1.104, 0.815, -2.488], [2.163, 0.164, -3.403], [2.243, -1.004, -2.396], [-0.532, -0.345, 2.579], [-0.874, 0.299, 3.762], [-3.37, 2.281, 2.605], [-2.749, 1.128, 0.487], [-1.586, -0.709, -0.647], [-0.197, -2.541, -0.538], [1.312, -0.166, 0.236], [0.064, -1.098, -2.414], [1.569, 1.479, -1.758], [0.261, 1.327, -2.947], [3.073, 0.724, -3.606], [1.725, -0.157, -4.346], [3.008, -0.821, -1.641], [2.357, -2.015, -2.782], [0.245, -1.097, 2.569], [-0.373, 0.08, 4.693]]}

Bonds of each atom but hydrogen, with their lengths:
F1: C2 1.345
C2: F1 1.345, C3 1.382, C14 1.383
C3: C2 1.382, C4 1.391, H15 1.080
C4: C3 1.391, C5 1.393, H16 1.082
C5: C4 1.393, C6 1.484, C13 1.395
C6: C5 1.484, N7 1.473, C8 1.485, H17 1.085
N7: C6 1.473, C8 1.468, H18 1.015
C8: C6 1.485, N7 1.468, C9 1.491, H19 1.086
C9: C8 1.491, C10 1.547, C12 1.548, H20 1.094
C10: C9 1.547, C11 1.544, H21 1.091, H22 1.088
C11: C10 1.544, C12 1.544, H23 1.088, H24 1.088
C12: C9 1.548, C11 1.544, H25 1.090, H26 1.088
C13: C5 1.395, C14 1.390, H27 1.081
C14: C2 1.383, C13 1.390, H28 1.080

Aromatic bonds: C2:C3, C2:C14, C3:C4, C4:C5, C5:C13, C13:C14

## C#CCc1cc([S@@](C)=O)n[nH]1

{"atoms": ["C", "C", "C", "C", "C", "C", "S", "C", "O", "N", "N", "H", "H", "H", "H", "H", "H", "H", "H"],
 "positions": [[-3.177, 0.377, 2.805], [-2.763, -0.267, 1.876], [-2.221, -1.011, 0.739], [-1.022, -0.338, 0.141], [-0.219, -0.685, -0.926], [0.732, 0.346, -0.98], [2.001, 0.488, -2.219], [3.378, 0.552, -1.066], [2.04, -0.831, -2.894], [0.549, 1.269, -0.042], [-0.527, 0.822, 0.626], [-3.563, 0.925, 3.629], [-1.95, -2.016, 1.064], [-2.993, -1.121, -0.021], [-0.282, -1.542, -1.572], [3.397, -0.379, -0.505], [3.228, 1.406, -0.408], [4.282, 0.669, -1.657], [-0.887, 1.338, 1.411]]}

Bonds of each atom but hydrogen, with their lengths:
C1: C2 1.204, H12 1.062
C2: C1 1.204, C3 1.463
C3: C2 1.463, C4 1.499, H13 1.090, H14 1.089
C4: C3 1.499, C5 1.380, N11 1.351
C5: C4 1.380, C6 1.404, H15 1.075
C6: C5 1.404, S7 1.779, N10 1.329
S7: C6 1.779, C8 1.797, O9 1.482
C8: S7 1.797, H16 1.087, H17 1.088, H18 1.086
O9: S7 1.482
N10: C6 1.329, N11 1.343
N11: C4 1.351, N10 1.343, H19 1.006

Double bond: S7=O9
Triple bond: C1#C2
Aromatic bonds: C4:C5, C4:N11, C5:C6, C6:N10, N10:N11

## O=C(O)N([SiH3])C1CCC1

{"atoms": ["O", "C", "O", "N", "Si", "C", "C", "C", "C", "H", "H", "H", "H", "H", "H", "H", "H", "H", "H", "H"],
 "positions": [[-1.104, -1.039, 2.471], [-1.173, -1.356, 1.307], [-1.893, -2.431, 0.888], [-0.587, -0.746, 0.236], [-0.821, -1.412, -1.372], [0.227, 0.429, 0.519], [-0.041, 1.754, -0.223], [1.484, 2.012, -0.161], [1.69, 0.493, 0.041], [-2.278, -2.82, 1.68], [-0.29, -2.78, -1.461], [-2.241, -1.389, -1.753], [-0.06, -0.535, -2.277], [0.18, 0.588, 1.594], [-0.359, 1.575, -1.249], [-0.714, 2.466, 0.248], [1.948, 2.47, -1.029], [1.757, 2.575, 0.73], [1.816, -0.007, -0.918], [2.46, 0.155, 0.731]]}

Bonds of each atom but hydrogen, with their lengths:
O1: C2 1.208
C2: O1 1.208, O3 1.360, N4 1.365
O3: C2 1.360, H10 0.963
N4: C2 1.365, Si5 1.756, C6 1.457
Si5: N4 1.756, H11 1.470, H12 1.470, H13 1.472
C6: N4 1.457, C7 1.542, C9 1.540, H14 1.088
C7: C6 1.542, C8 1.548, H15 1.089, H16 1.087
C8: C7 1.548, C9 1.546, H17 1.086, H18 1.089
C9: C6 1.540, C8 1.546, H19 1.089, H20 1.088

Double bond: O1=C2

## CC(=O)Cc1ccc(C(=O)O)s1

{"atoms": ["C", "C", "O", "C", "C", "C", "C", "C", "C", "O", "O", "S", "H", "H", "H", "H", "H", "H", "H", "H"],
 "positions": [[2.245, 1.049, 1.769], [1.631, 1.989, 0.768], [1.302, 3.119, 1.048], [1.411, 1.441, -0.637], [0.234, 0.511, -0.635], [-1.071, 0.832, -0.35], [-1.927, -0.292, -0.389], [-1.256, -1.448, -0.7], [-1.779, -2.806, -0.846], [-1.115, -3.772, -1.131], [-3.108, -2.867, -0.625], [0.418, -1.163, -0.946], [1.717, 0.095, 1.766], [2.219, 1.492, 2.759], [3.279, 0.848, 1.485], [2.305, 0.914, -0.973], [1.227, 2.284, -1.299], [-1.39, 1.837, -0.117], [-2.989, -0.269, -0.202], [-3.351, -3.793, -0.745]]}

Bonds of each atom but hydrogen, with their lengths:
C1: C2 1.504, H13 1.090, H14 1.085, H15 1.091
C2: C1 1.504, O3 1.210, C4 1.524
O3: C2 1.210
C4: C2 1.524, C5 1.500, H16 1.091, H17 1.088
C5: C4 1.500, C6 1.374, S12 1.713
C6: C5 1.374, C7 1.413, H18 1.080
C7: C6 1.413, C8 1.372, H19 1.079
C8: C7 1.372, C9 1.463, S12 1.716
C9: C8 1.463, O10 1.206, O11 1.349
O10: C9 1.206
O11: C9 1.349, H20 0.965
S12: C5 1.713, C8 1.716

Double bonds: C2=O3, C9=O10
Aromatic bonds: C5:C6, C5:S12, C6:C7, C7:C8, C8:S12

## CC(C)(C)[C@@H]1C(=O)N[C@H]1Br

{"atoms": ["C", "C", "C", "C", "C", "C", "O", "N", "C", "Br", "H", "H", "H", "H", "H", "H", "H", "H", "H", "H", "H", "H"],
 "positions": [[-1.701, -0.74, 0.587], [-0.296, -0.673, -0.01], [0.741, -1.041, 1.049], [-0.184, -1.643, -1.186], [-0.058, 0.738, -0.548], [1.388, 1.111, -0.924], [2.223, 0.705, -1.682], [1.4, 2.116, 0.019], [0.053, 1.91, 0.458], [-1.157, 3.407, 0.101], [-2.453, -0.486, -0.16], [-1.812, -0.052, 1.427], [-1.906, -1.748, 0.949], [0.554, -2.051, 1.413], [0.703, -0.371, 1.909], [1.75, -1.015, 0.638], [0.803, -1.587, -1.643], [-0.354, -2.665, -0.844], [-0.929, -1.413, -1.95], [-0.758, 0.964, -1.351], [2.069, 2.837, 0.236], [-0.076, 1.697, 1.512]]}

Bonds of each atom but hydrogen, with their lengths:
C1: C2 1.528, H11 1.090, H12 1.091, H13 1.090
C2: C1 1.528, C3 1.527, C4 1.529, C5 1.529
C3: C2 1.527, H14 1.090, H15 1.091, H16 1.090
C4: C2 1.529, H17 1.089, H18 1.091, H19 1.092
C5: C2 1.529, C6 1.540, C9 1.549, H20 1.089
C6: C5 1.540, O7 1.199, N8 1.378
O7: C6 1.199
N8: C6 1.378, C9 1.432, H21 1.007
C9: C5 1.549, N8 1.432, Br10 1.958, H22 1.083
Br10: C9 1.958

Double bond: C6=O7

## C#CC[SiH2]CCO

{"atoms": ["C", "C", "C", "Si", "C", "C", "O", "H", "H", "H", "H", "H", "H", "H", "H", "H", "H"],
 "positions": [[-2.536, -1.104, -0.115], [-1.41, -1.363, -0.469], [-0.03, -1.591, -0.869], [0.857, 0.04, -1.227], [0.366, 1.39, -0.028], [0.785, 1.13, 1.413], [0.398, -0.16, 1.866], [-3.539, -0.918, 0.18], [0.502, -2.098, -0.064], [0.006, -2.228, -1.753], [2.313, -0.204, -1.166], [0.504, 0.471, -2.597], [0.8, 2.334, -0.369], [-0.72, 1.513, -0.084], [0.38, 1.901, 2.075], [1.87, 1.154, 1.504], [-0.544, -0.266, 1.704]]}

Bonds of each atom but hydrogen, with their lengths:
C1: C2 1.208, H8 1.062
C2: C1 1.208, C3 1.455
C3: C2 1.455, Si4 1.891, H9 1.090, H10 1.090
Si4: C3 1.891, C5 1.871, H11 1.478, H12 1.479
C5: Si4 1.871, C6 1.523, H13 1.094, H14 1.094
C6: C5 1.523, O7 1.421, H15 1.094, H16 1.089
O7: C6 1.421, H17 0.962

Triple bond: C1#C2

## C=C[C@@H](S/C=C/B(O)O)c1ccncc1

{"atoms": ["C", "C", "C", "S", "C", "C", "B", "O", "O", "C", "C", "C", "N", "C", "C", "H", "H", "H", "H", "H", "H", "H", "H", "H", "H", "H", "H"],
 "positions": [[-1.467, 0.489, 2.113], [-0.843, -0.429, 1.379], [-0.683, -0.319, -0.104], [1.082, -0.134, -0.571], [1.472, 1.357, 0.235], [2.619, 2.032, 0.055], [2.899, 3.337, 0.842], [4.058, 4.057, 0.716], [1.956, 3.809, 1.707], [-1.197, -1.537, -0.83], [-0.626, -2.794, -0.644], [-1.156, -3.879, -1.328], [-2.193, -3.799, -2.166], [-2.732, -2.59, -2.338], [-2.275, -1.442, -1.701], [-1.561, 0.383, 3.183], [-1.901, 1.37, 1.659], [-0.404, -1.304, 1.845], [-1.213, 0.561, -0.467], [0.729, 1.718, 0.939], [3.344, 1.639, -0.653], [4.674, 3.675, 0.091], [2.246, 4.618, 2.133], [0.222, -2.928, 0.013], [-0.726, -4.864, -1.2], [-3.571, -2.535, -3.021], [-2.754, -0.49, -1.885]]}

Bonds of each atom but hydrogen, with their lengths:
C1: C2 1.331, H16 1.079, H17 1.082
C2: C1 1.331, C3 1.496, H18 1.084
C3: C2 1.496, S4 1.835, C10 1.508, H19 1.090
S4: C3 1.835, C5 1.739
C5: S4 1.739, C6 1.343, H20 1.085
C6: C5 1.343, B7 1.549, H21 1.087
B7: C6 1.549, O8 1.370, O9 1.364
O8: B7 1.370, H22 0.957
O9: B7 1.364, H23 0.959
C10: C3 1.508, C11 1.393, C15 1.389
C11: C10 1.393, C12 1.388, H24 1.081
C12: C11 1.388, N13 1.336, H25 1.082
N13: C12 1.336, C14 1.335
C14: N13 1.335, C15 1.390, H26 1.083
C15: C10 1.389, C14 1.390, H27 1.081

Double bonds: C1=C2, C5=C6
Aromatic bonds: C10:C11, C10:C15, C11:C12, C12:N13, N13:C14, C14:C15

C3 [C@@H]: H19, S4, C10 clockwise seen from C2
C5=C6 E: S4 and B7 on opposite sides